# Effects of one substituent, calculated (isolated molecules, 298.15 K, from a machine-learned potential, ±0.03 eV)

## Bond dissociation enthalpy

substituent	molecule	product	bond dissociation enthalpy (eV)
mercapto	CS(=O)(=O)c1cccc(S(=O)(=O)NCS)c1	CS(=O)(=O)c1cccc([S](=O)=O)c1 + [NH]CS	3.194
amino	CS(=O)(=O)c1cccc(S(=O)(=O)NCN)c1	CS(=O)(=O)c1cccc([S](=O)=O)c1 + [NH]CN	3.225
nitro	CS(=O)(=O)c1cccc(S(=O)(=O)NC[N+](=O)[O-])c1	CS(=O)(=O)c1cccc([S](=O)=O)c1 + [NH]C[N+](=O)[O-]	3.226
fluoro	CS(=O)(=O)c1cccc(S(=O)(=O)NCF)c1	CS(=O)(=O)c1cccc([S](=O)=O)c1 + [NH]CF	3.245
bromo	CS(=O)(=O)c1cccc(S(=O)(=O)NCBr)c1	CS(=O)(=O)c1cccc([S](=O)=O)c1 + [NH]CBr	3.253
chloro	CS(=O)(=O)c1cccc(S(=O)(=O)NCCl)c1	CS(=O)(=O)c1cccc([S](=O)=O)c1 + [NH]CCl	3.256
methylthio	CSCNS(=O)(=O)c1cccc(S(C)(=O)=O)c1	CSC[NH] + CS(=O)(=O)c1cccc([S](=O)=O)c1	3.256
hydroxymethyl	CS(=O)(=O)c1cccc(S(=O)(=O)NCCO)c1	CS(=O)(=O)c1cccc([S](=O)=O)c1 + [NH]CCO	3.281
H	CNS(=O)(=O)c1cccc(S(C)(=O)=O)c1	C[NH] + CS(=O)(=O)c1cccc([S](=O)=O)c1	3.281
methyl	CCNS(=O)(=O)c1cccc(S(C)(=O)=O)c1	CC[NH] + CS(=O)(=O)c1cccc([S](=O)=O)c1	3.283
vinyl	C=CCNS(=O)(=O)c1cccc(S(C)(=O)=O)c1	C=CC[NH] + CS(=O)(=O)c1cccc([S](=O)=O)c1	3.285
cyano	CS(=O)(=O)c1cccc(S(=O)(=O)NCC#N)c1	CS(=O)(=O)c1cccc([S](=O)=O)c1 + N#CC[NH]	3.290
ethyl	CCCNS(=O)(=O)c1cccc(S(C)(=O)=O)c1	CCC[NH] + CS(=O)(=O)c1cccc([S](=O)=O)c1	3.290
ethynyl	C#CCNS(=O)(=O)c1cccc(S(C)(=O)=O)c1	C#CC[NH] + CS(=O)(=O)c1cccc([S](=O)=O)c1	3.291
dimethylamino	CN(C)CNS(=O)(=O)c1cccc(S(C)(=O)=O)c1	CN(C)C[NH] + CS(=O)(=O)c1cccc([S](=O)=O)c1	3.293
isopropyl	CC(C)CNS(=O)(=O)c1cccc(S(C)(=O)=O)c1	CC(C)C[NH] + CS(=O)(=O)c1cccc([S](=O)=O)c1	3.293
formyl	CS(=O)(=O)c1cccc(S(=O)(=O)NCC=O)c1	CS(=O)(=O)c1cccc([S](=O)=O)c1 + [NH]CC=O	3.296
carboxy	CS(=O)(=O)c1cccc(S(=O)(=O)NCC(=O)O)c1	CS(=O)(=O)c1cccc([S](=O)=O)c1 + [NH]CC(=O)O	3.304
aminomethyl	CS(=O)(=O)c1cccc(S(=O)(=O)NCCN)c1	CS(=O)(=O)c1cccc([S](=O)=O)c1 + [NH]CCN	3.310
cyclopropyl	CS(=O)(=O)c1cccc(S(=O)(=O)NCC2CC2)c1	CS(=O)(=O)c1cccc([S](=O)=O)c1 + [NH]CC1CC1	3.313
hydroxy	CS(=O)(=O)c1cccc(S(=O)(=O)NCO)c1	CS(=O)(=O)c1cccc([S](=O)=O)c1 + [NH]CO	3.321
methoxy	COCNS(=O)(=O)c1cccc(S(C)(=O)=O)c1	COC[NH] + CS(=O)(=O)c1cccc([S](=O)=O)c1	3.330
carbamoyl	CS(=O)(=O)c1cccc(S(=O)(=O)NCC(N)=O)c1	CS(=O)(=O)c1cccc([S](=O)=O)c1 + [NH]CC(N)=O	3.347
acetyl	CC(=O)CNS(=O)(=O)c1cccc(S(C)(=O)=O)c1	CC(=O)C[NH] + CS(=O)(=O)c1cccc([S](=O)=O)c1	3.396

## Hydrogenation of the C=O bond with [H][H]

substituent	molecule	product	reaction enthalpy (eV)
H	NCCC(=O)CCO	NCCC(O)CCO	-0.629
trifluoromethoxy	NCCC(=O)CC(O)OC(F)(F)F	NCCC(O)CC(O)OC(F)(F)F	-0.588
4-cyanophenyl	N#Cc1ccc(C(O)CC(=O)CCN)cc1	N#Cc1ccc(C(O)CC(O)CCN)cc1	-0.584
benzyl	NCCC(=O)CC(O)Cc1ccccc1	NCCC(O)CC(O)Cc1ccccc1	-0.581
methylthio	CSC(O)CC(=O)CCN	CSC(O)CC(O)CCN	-0.540
cyclobutyl	NCCC(=O)CC(O)C1CCC1	NCCC(O)CC(O)C1CCC1	-0.503